Computed electron affinities of radicals (gas phase, 298.15 K, from a machine-learned potential, ±2 kJ/mol)

radical: anion, electron affinity (kJ/mol)
CC(C)c1cccc([S])c1: CC(C)c1cccc([S-])c1, 227